# Conformers, computed (gas phase, atoms numbered as in the SMILES, hydrogens last, machine-learned potential, ±0.1 kcal/mol)

## CN(C)C[C@H](O[C@H]1CCc2nsnc2O1)OC(F)(F)F

| conformer | shape | ΔE (kcal/mol) |
| --- | --- | --- |
| 1 | C1-N2-C4-C5 -144°; N2-C4-C5-O6 -71°; C4-C5-O6-C7 161°; C5-O6-C7-C8 172°; C4-C5-O16-C17 -110° | 0.00 |
| 2 | C1-N2-C4-C5 -95°; N2-C4-C5-O6 -175°; C4-C5-O6-C7 119°; C5-O6-C7-C8 175°; C4-C5-O16-C17 -152° | 1.14 |
| 3 | C1-N2-C4-C5 -83°; N2-C4-C5-O6 -69°; C4-C5-O6-C7 147°; C5-O6-C7-C8 -179°; C4-C5-O16-C17 48° | 1.19 |
| 4 | C1-N2-C4-C5 -83°; N2-C4-C5-O6 63°; C4-C5-O6-C7 112°; C5-O6-C7-C8 172°; C4-C5-O16-C17 -148° | 2.44 |
| 5 | C1-N2-C4-C5 -162°; N2-C4-C5-O6 -178°; C4-C5-O6-C7 168°; C5-O6-C7-C8 175°; C4-C5-O16-C17 -121° | 3.08 |

## CN(C)C[C@H](Oc1ncccn1)N(C)C

| conformer | shape | ΔE (kcal/mol) |
| --- | --- | --- |
| 1 | C1-N2-C4-C5 59°; N2-C4-C5-O6 168°; C4-C5-O6-C7 90°; C5-O6-C7-N8 176°; C4-C5-N13-C14 52° | 0.00 |
| 2 | C1-N2-C4-C5 65°; N2-C4-C5-O6 -93°; C4-C5-O6-C7 137°; C5-O6-C7-N8 -10°; C4-C5-N13-C14 59° | 0.79 |
| 3 | C1-N2-C4-C5 -62°; N2-C4-C5-O6 -80°; C4-C5-O6-C7 131°; C5-O6-C7-N8 172°; C4-C5-N13-C14 -174° | 1.00 |
| 4 | C1-N2-C4-C5 -79°; N2-C4-C5-O6 -175°; C4-C5-O6-C7 88°; C5-O6-C7-N8 175°; C4-C5-N13-C14 62° | 1.00 |
| 5 | C1-N2-C4-C5 164°; N2-C4-C5-O6 63°; C4-C5-O6-C7 82°; C5-O6-C7-N8 -179°; C4-C5-N13-C14 -162° | 1.97 |

## CN(C)C[C@H](c1cnn[nH]1)c1ccc(O)c2ccccc12

| conformer | shape | ΔE (kcal/mol) |
| --- | --- | --- |
| 1 | C1-N2-C4-C5 172°; N2-C4-C5-C6 -56°; C4-C5-C6-C7 -155°; C4-C5-C11-C12 -109°; C13-C14-O15-H35 0°; hydrogen bond N10-H···N2 2.10 Å | 0.00 |
| 2 | C1-N2-C4-C5 166°; N2-C4-C5-C6 -65°; C4-C5-C6-C7 -139°; C4-C5-C11-C12 24°; C13-C14-O15-H35 1°; hydrogen bond N10-H···N2 2.15 Å | 0.25 |
| 3 | C1-N2-C4-C5 171°; N2-C4-C5-C6 -57°; C4-C5-C6-C7 -154°; C4-C5-C11-C12 -108°; C13-C14-O15-H35 -177°; hydrogen bond N10-H···N2 2.10 Å | 1.37 |
| 4 | C1-N2-C4-C5 164°; N2-C4-C5-C6 -66°; C4-C5-C6-C7 -137°; C4-C5-C11-C12 25°; C13-C14-O15-H35 177°; hydrogen bond N10-H···N2 2.18 Å | 1.62 |

## CN(C)C[C@]1(CCO)CCN[C@@H]1B(O)O

| conformer | shape | ΔE (kcal/mol) |
| --- | --- | --- |
| 1 | C1-N2-C4-C5 79°; N2-C4-C5-C6 53°; C4-C5-C6-C7 -82°; C5-C6-C7-O8 -81°; C6-C7-O8-H28 -177° | 0.00 |
| 2 | C1-N2-C4-C5 -85°; N2-C4-C5-C6 -50°; C4-C5-C6-C7 -78°; C5-C6-C7-O8 61°; C6-C7-O8-H28 177° | 2.34 |